Computed bond lengths and angles (isolated molecules, atoms numbered as in the SMILES, hydrogens last)

CC(=N)c1ccncc1

bond	length (Å)
C1-C2	1.503
C2=N3	1.277
C2-C4	1.489
C4:C5	1.392
C5:C6	1.392
C6:N7	1.332
N7:C8	1.339
C8:C9	1.385
C9:C4	1.395
C1-H10	1.087
C1-H11	1.090
C1-H12	1.090
N3-H13	1.018
C5-H14	1.080
C6-H15	1.082
C8-H16	1.082
C9-H17	1.079

angle	value (degrees)
C1-C2-N3	124.4
C1-C2-C4	117.9
N3-C2-C4	117.7
C2-C4-C5	122.2
C2-C4-C9	120.4
C5-C4-C9	117.4
C4-C5-C6	119.1
C5-C6-N7	123.9
C6-N7-C8	116.6
N7-C8-C9	124.0
C8-C9-C4	119.0

C#CN[C@H](c1nnoc1C(O)(F)F)S(C)(=O)=O

bond	length (Å)
C1#C2	1.204
C2-N3	1.358
N3-C4	1.445
C4-C5	1.493
C5:N6	1.378
N6:N7	1.254
N7:O8	1.423
O8:C9	1.328
C9-C10	1.508
C10-O11	1.346
C10-F12	1.352
C10-F13	1.341
C4-S14	1.815
S14-C15	1.759
S14=O16	1.444
S14=O17	1.429
C9:C5	1.356
C1-H18	1.061
N3-H19	1.012
C4-H20	1.089
O11-H21	0.976
C15-H22	1.085
C15-H23	1.087
C15-H24	1.088

angle	value (degrees)
C1-C2-N3	176.9
C2-N3-C4	115.5
N3-C4-C5	114.1
N3-C4-S14	107.3
C5-C4-S14	108.2
C4-C5-N6	120.5
C4-C5-C9	133.2
N6-C5-C9	106.2
C5-N6-N7	110.6
N6-N7-O8	108.1
N7-O8-C9	106.3
O8-C9-C10	118.6
O8-C9-C5	108.8
C10-C9-C5	132.6

O=S(=O)(Nc1ccccc1)c1cc(CCO)c2cn[nH]c2c1

bond	length (Å)
O1=S2	1.426
S2=O3	1.423
S2-N4	1.654
N4-C5	1.424
C5:C6	1.392
C6:C7	1.389
C7:C8	1.391
C8:C9	1.391
C9:C10	1.391
S2-C11	1.763
C11:C12	1.413
C12:C13	1.382
C13-C14	1.500
C14-C15	1.527
C15-O16	1.413
C13:C17	1.411
C17:C18	1.424
C18:N19	1.319
N19:N20	1.350
N20:C21	1.359
C21:C22	1.398
C10:C5	1.393
C22:C11	1.380
C21:C17	1.407
N4-H23	1.011
C6-H24	1.079
C7-H25	1.080
C8-H26	1.080
C9-H27	1.081
C10-H28	1.083
C12-H29	1.081
C14-H30	1.092
C14-H31	1.090
C15-H32	1.088
C15-H33	1.095
O16-H34	0.962
C18-H35	1.076
N20-H36	1.002
C22-H37	1.081

angle	value (degrees)
O1-S2-O3	122.3
O1-S2-N4	104.7
O1-S2-C11	108.6
O3-S2-N4	107.4
O3-S2-C11	107.8
N4-S2-C11	104.6
S2-N4-C5	119.6
N4-C5-C6	119.9
N4-C5-C10	119.8
C6-C5-C10	120.3
C5-C6-C7	119.4
C6-C7-C8	120.7
C7-C8-C9	119.7
C8-C9-C10	120.1